## Calculated conformers (isolated molecules, atoms numbered as in the SMILES, hydrogens last, machine-learned potential, ±0.004 eV)

### COC(=O)c1cc(NN)ncc1Nc1nnco1

conformer: shape | ΔE (eV)
1: C1-O2-C3-O4 0°; O2-C3-C5-C6 -2°; C6-C7-N8-N9 166°; C7-N8-N9-H24 88°; C11-C12-N13-C14 1°; hydrogen bond N13-H···O4 1.85 Å | 0.000
2: C1-O2-C3-O4 0°; O2-C3-C5-C6 0°; C6-C7-N8-N9 27°; C7-N8-N9-H24 -147°; C11-C12-N13-C14 1°; hydrogen bond N13-H···O4 1.84 Å | 0.016
3: C1-O2-C3-O4 0°; O2-C3-C5-C6 -1°; C6-C7-N8-N9 26°; C7-N8-N9-H24 35°; C11-C12-N13-C14 4°; hydrogen bond N13-H···O4 1.84 Å | 0.027
4: C1-O2-C3-O4 0°; O2-C3-C5-C6 176°; C6-C7-N8-N9 165°; C7-N8-N9-H24 86°; C11-C12-N13-C14 5° | 0.135
5: C1-O2-C3-O4 -1°; O2-C3-C5-C6 -9°; C6-C7-N8-N9 166°; C7-N8-N9-H24 87°; C11-C12-N13-C14 14°; hydrogen bond N13-H···O4 1.86 Å | 0.139

### CC(=O)O[C@@H](COc1ccccc1)P(C)C

1: C1-C2-O4-C5 -178°; C2-O4-C5-C6 127°; O4-C5-C6-O7 -65°; C5-C6-O7-C8 178°; C6-O7-C8-C9 -177° | 0.000
2: C1-C2-O4-C5 -178°; C2-O4-C5-C6 83°; O4-C5-C6-O7 67°; C5-C6-O7-C8 -177°; C6-O7-C8-C9 177° | 0.002
3: C1-C2-O4-C5 179°; C2-O4-C5-C6 84°; O4-C5-C6-O7 179°; C5-C6-O7-C8 77°; C6-O7-C8-C9 -179° | 0.023
4: C1-C2-O4-C5 -175°; C2-O4-C5-C6 129°; O4-C5-C6-O7 -70°; C5-C6-O7-C8 178°; C6-O7-C8-C9 1° | 0.046

### O=C(O[C@@H]1CSCO1)N1CCCC[C@@H]2NC[C@H](O)CCC[C@@H]21

1: O1-C2-O3-C4 -3°; C2-O3-C4-C5 -77°; O1-C2-N9-C10 7°; C16-C17-O18-H41 -167° | 0.000
2: O1-C2-O3-C4 13°; C2-O3-C4-C5 -158°; O1-C2-N9-C10 -171°; C16-C17-O18-H41 -168° | 0.111
3: O1-C2-O3-C4 -3°; C2-O3-C4-C5 -81°; O1-C2-N9-C10 -171°; C16-C17-O18-H41 -43°; hydrogen bond O18-H···N15 2.17 Å | 0.129
4: O1-C2-O3-C4 3°; C2-O3-C4-C5 -83°; O1-C2-N9-C10 -173°; C16-C17-O18-H41 -168° | 0.150
5: O1-C2-O3-C4 -4°; C2-O3-C4-C5 -81°; O1-C2-N9-C10 -179°; C16-C17-O18-H41 -26°; hydrogen bond O18-H···N15 2.04 Å | 0.181

### O=C(O[C@@H]1CSCO1)N1CCCC[C@@H]2NC[C@H](O)CCC[C@H]21

1: O1-C2-O3-C4 1°; C2-O3-C4-C5 -155°; O1-C2-N9-C10 -12°; C16-C17-O18-H41 40° | 0.000
2: O1-C2-O3-C4 15°; C2-O3-C4-C5 -159°; O1-C2-N9-C10 -4°; C16-C17-O18-H41 173° | 0.099
3: O1-C2-O3-C4 11°; C2-O3-C4-C5 -157°; O1-C2-N9-C10 -176°; C16-C17-O18-H41 -174° | 0.112
4: O1-C2-O3-C4 -2°; C2-O3-C4-C5 -79°; O1-C2-N9-C10 175°; C16-C17-O18-H41 -69° | 0.124
5: O1-C2-O3-C4 12°; C2-O3-C4-C5 -160°; O1-C2-N9-C10 178°; C16-C17-O18-H41 -71° | 0.136

### CN(C)CNC(=O)NCCl

1: C1-N2-C4-N5 -65°; N2-C4-N5-C6 -75°; C4-N5-C6-O7 -149°; N5-C6-N8-C9 -168°; C6-N8-C9-Cl10 92°; hydrogen bond N8-H···N2 2.06 Å | 0.000
2: C1-N2-C4-N5 -168°; N2-C4-N5-C6 -101°; C4-N5-C6-O7 -12°; N5-C6-N8-C9 -164°; C6-N8-C9-Cl10 81° | 0.081
3: C1-N2-C4-N5 62°; N2-C4-N5-C6 103°; C4-N5-C6-O7 -3°; N5-C6-N8-C9 2°; C6-N8-C9-Cl10 -73° | 0.088
4: C1-N2-C4-N5 -168°; N2-C4-N5-C6 -104°; C4-N5-C6-O7 -8°; N5-C6-N8-C9 -6°; C6-N8-C9-Cl10 -71° | 0.103

### CC(=O)[C@@]1(CN)Oc2nc[nH]c2OC[C@@H]1N(N)CCO

1: C1-C2-C4-C5 -69°; C2-C4-C5-N6 -39°; C4-C5-N6-H26 178°; C14-C15-N16-N17 -41°; C15-N16-N17-H33 -150°; hydrogen bond O20-H···O3 1.97 Å | 0.000
2: C1-C2-C4-C5 16°; C2-C4-C5-N6 63°; C4-C5-N6-H26 62°; C14-C15-N16-N17 -46°; C15-N16-N17-H33 93°; hydrogen bond O20-H···O3 2.00 Å | 0.090
3: C1-C2-C4-C5 -83°; C2-C4-C5-N6 -69°; C4-C5-N6-H26 -66°; C14-C15-N16-N17 -56°; C15-N16-N17-H33 -56°; hydrogen bond N17-H···O20 2.19 Å | 0.142
4: C1-C2-C4-C5 -163°; C2-C4-C5-N6 -68°; C4-C5-N6-H26 74°; C14-C15-N16-N17 -38°; C15-N16-N17-H33 -161°; hydrogen bond N6-H···O3 2.22 Å; hydrogen bond N17-H···N6 1.97 Å | 0.228